Car of single atoms of C, H and S, C5H8S13, computed:

Start (Å):
H (-5.10, 0.06, 0.03); S (-3.62, -0.06, 0.00); S (-2.10, -0.01, -0.02); S (-0.48, -0.06, 0.18); H (0.88, 0.04, 0.04); S (2.43, -0.13, 0.03); C (3.96, -0.03, 0.02); S (5.08, 0.29, -0.04); H (5.25, 1.80, -0.04); C (3.83, 2.05, 0.01); S (2.43, 2.20, -0.03); S (1.74, 3.64, 0.02); H (0.54, 4.13, -0.04); S (-0.95, 4.02, -0.01); H (-2.25, 3.65, 0.13); S (-2.76, 2.50, 0.12); C (-4.14, 1.98, -0.00); S (-5.05, 1.45, 0.14); S (-1.73, -1.40, 0.13); C (-4.61, -1.47, -0.02); H (-3.78, -2.67, 0.08); H (-2.46, -2.79, 0.05); S (4.59, -1.45, -0.07); S (1.62, -1.58, 0.04); C (2.28, -2.76, 0.01); H (3.66, -2.78, -0.00)

Relaxed: C3H2S6, H2S3, CH2S, H2S (hydrogen sulfide) and CS2
Energy released: 97.0 eV, ±2%

Relaxed positions (Å):
H -7.00 -1.17 -0.66
S -4.63 -1.19 -0.55
S -1.50 -0.09 1.09
S 0.20 0.68 1.94
H 0.38 1.68 1.05
S 2.72 -0.71 -0.93
C 4.38 -0.93 -0.69
S 5.49 0.42 -0.41
H 5.39 2.74 -0.44
C 4.67 1.93 -0.51
S 3.10 2.40 -0.66
S 3.02 4.36 -0.69
H 0.46 3.84 -1.05
S -0.60 3.00 -0.99
H -1.16 3.69 0.00
S -4.06 2.32 -0.93
C -5.44 2.27 -0.21
S -6.82 2.19 0.50
S -0.89 -1.33 -0.43
C -6.14 -1.15 0.01
H -6.36 -1.09 1.07
H -0.91 -2.49 0.24
S 5.14 -2.40 -0.57
S 2.20 -2.06 1.14
C 3.36 -2.87 1.62
H 4.28 -3.38 1.85